**Bonds broken and formed (calculated, gas phase, 298.15 K, bond dissociation enthalpies in kJ/mol, machine-learned potential, ±3 kJ/mol)**

COC(=O)C1CCN(Cc2ccccc2)C(=O)C1 + ClCl (chlorine) -> COC(=O)C1CC(=O)N(Cc2ccccc2)C(Cl)C1 + Cl (hydrogen chloride): ΔH -139.1 kJ/mol
  broken: C-H in COC(=O)C1CCN(Cc2ccccc2)C(=O)C1 382.2, Cl-Cl in ClCl (chlorine) 242.0
  formed: C-Cl in COC(=O)C1CC(=O)N(Cc2ccccc2)C(Cl)C1 332.2, H-Cl in Cl (hydrogen chloride) 431.1